## Conformers (calculated, isolated molecules, atoms numbered as in the SMILES, hydrogens last, from a machine-learned potential, ±0.4 kJ/mol)

### c1cc2ncc(CCCc3cnsc3)cc2[nH]1

conformer	shape	ΔE (kJ/mol)
1	C5-C6-C7-C8 115°; C6-C7-C8-C9 -55°; C7-C8-C9-C10 80°; C8-C9-C10-C11 58°	0.0
2	C5-C6-C7-C8 -68°; C6-C7-C8-C9 -53°; C7-C8-C9-C10 -56°; C8-C9-C10-C11 127°	2.6
3	C5-C6-C7-C8 117°; C6-C7-C8-C9 -59°; C7-C8-C9-C10 -60°; C8-C9-C10-C11 -63°	3.5
4	C5-C6-C7-C8 62°; C6-C7-C8-C9 56°; C7-C8-C9-C10 58°; C8-C9-C10-C11 60°	3.8
5	C5-C6-C7-C8 81°; C6-C7-C8-C9 177°; C7-C8-C9-C10 -66°; C8-C9-C10-C11 -74°	6.8

### COCC(=O)OCO

conformer	shape	ΔE (kJ/mol)
1	C1-O2-C3-C4 -75°; O2-C3-C4-O5 2°; C3-C4-O6-C7 178°; C4-O6-C7-O8 68°; O6-C7-O8-H16 -74°; hydrogen bond O8-H···O5 2.23 Å	0.0
2	C1-O2-C3-C4 75°; O2-C3-C4-O5 -169°; C3-C4-O6-C7 178°; C4-O6-C7-O8 68°; O6-C7-O8-H16 -74°; hydrogen bond O8-H···O5 2.21 Å	3.0
3	C1-O2-C3-C4 -73°; O2-C3-C4-O5 164°; C3-C4-O6-C7 -179°; C4-O6-C7-O8 67°; O6-C7-O8-H16 -73°; hydrogen bond O8-H···O5 2.20 Å	4.0
4	C1-O2-C3-C4 178°; O2-C3-C4-O5 -3°; C3-C4-O6-C7 180°; C4-O6-C7-O8 -68°; O6-C7-O8-H16 74°; hydrogen bond O8-H···O5 2.23 Å	6.0
5	C1-O2-C3-C4 178°; O2-C3-C4-O5 162°; C3-C4-O6-C7 -180°; C4-O6-C7-O8 67°; O6-C7-O8-H16 -74°; hydrogen bond O8-H···O5 2.20 Å	7.4

### C#CN(CCl)C(=O)O

conformer	shape	ΔE (kJ/mol)
1	C2-N3-C4-Cl5 79°; C2-N3-C6-O7 -175°; N3-C6-O8-H12 179°	0.0
2	C2-N3-C4-Cl5 82°; C2-N3-C6-O7 6°; N3-C6-O8-H12 -180°	5.9
3	C2-N3-C4-Cl5 75°; C2-N3-C6-O7 -175°; N3-C6-O8-H12 -3°	8.3

### Cc1ccc(/C=C(/C2CC2)[Si](C)(C)C)cc1

conformer	shape	ΔE (kJ/mol)
1	C4-C5-C6-C7 121°; C6-C7-C8-C9 -29°; C6-C7-Si11-C12 94°	0.0
2	C4-C5-C6-C7 129°; C6-C7-C8-C9 -101°; C6-C7-Si11-C12 -147°	0.2
3	C4-C5-C6-C7 115°; C6-C7-C8-C9 91°; C6-C7-Si11-C12 90°	3.0
4	C4-C5-C6-C7 65°; C6-C7-C8-C9 -91°; C6-C7-Si11-C12 153°	3.0
5	C4-C5-C6-C7 -60°; C6-C7-C8-C9 92°; C6-C7-Si11-C12 -153°	3.2

### COC(=O)OCC=O

conformer	shape	ΔE (kJ/mol)
1	C1-O2-C3-O4 -2°; O2-C3-O5-C6 -174°; C3-O5-C6-C7 74°; O5-C6-C7-O8 -1°	0.0
2	C1-O2-C3-O4 0°; O2-C3-O5-C6 -178°; C3-O5-C6-C7 -70°; O5-C6-C7-O8 178°	0.1
3	C1-O2-C3-O4 -1°; O2-C3-O5-C6 179°; C3-O5-C6-C7 172°; O5-C6-C7-O8 172°	3.4
4	C1-O2-C3-O4 176°; O2-C3-O5-C6 173°; C3-O5-C6-C7 -75°; O5-C6-C7-O8 -2°	12.9

### CC(=O)[C@@H]1CNC[C@@H]1[N+](=O)[O-]

conformer	shape	ΔE (kJ/mol)
1	C1-C2-C4-C5 -15°; C7-C8-N9-O10 93°	0.0
2	C1-C2-C4-C5 170°; C7-C8-N9-O10 102°	1.6
3	C1-C2-C4-C5 35°; C7-C8-N9-O10 -47°	16.2